**Reaction energies (calculated, gas phase, 298.15 K, machine-learned potential, ±3 kJ/mol)**

reaction	type	reaction enthalpy (kJ/mol)
CC(=O)NCP(=O)(O)O + ClCl (chlorine) -> O=C(CCl)NCP(=O)(O)O + Cl (hydrogen chloride)	chlorination of a saturated carbon	-107.8
CC(=O)NCP(=O)(O)O + C (methane) -> CC (ethane) + O=CNCP(=O)(O)O	exchange of groups with methane	41.3
CC(=O)NCP(=O)(O)O + ClCl (chlorine) -> CC(=O)NC(Cl)P(=O)(O)O + Cl (hydrogen chloride)	chlorination of a saturated carbon	-105.2
CC(=O)NCP(=O)(O)O + O (water) -> CC(=O)O (acetic acid) + NCP(=O)(O)O	hydrolysis of the C(=O)-N bond	35.1
CC(=O)OCP(=O)(O)O + ClCl (chlorine) -> O=C(CCl)OCP(=O)(O)O + Cl (hydrogen chloride)	chlorination of a saturated carbon	-91.0
CC(=O)OCP(=O)(O)O + ClCl (chlorine) -> CC(=O)OC(Cl)P(=O)(O)O + Cl (hydrogen chloride)	chlorination of a saturated carbon	-101.5
CC(=O)OCP(=O)(O)O + C (methane) -> CC (ethane) + O=COCP(=O)(O)O	exchange of groups with methane	46.3
CC(=O)OCP(=O)(O)O + O (water) -> CC(=O)O (acetic acid) + O=P(O)(O)CO	hydrolysis of the C(=O)-O bond	19.5
CC(C)CP(=O)(O)O + ClCl (chlorine) -> CC(CCl)CP(=O)(O)O + Cl (hydrogen chloride)	chlorination of a saturated carbon	-121.9
CC(C)CP(=O)(O)O + C (methane) -> CC (ethane) + CCCP(=O)(O)O	exchange of groups with methane	17.1
CC(C)CP(=O)(O)O + ClCl (chlorine) -> CC(C)C(Cl)P(=O)(O)O + Cl (hydrogen chloride)	chlorination of a saturated carbon	-106.8
CCCP(=O)(O)O + ClCl (chlorine) -> CCC(Cl)P(=O)(O)O + Cl (hydrogen chloride)	chlorination of a saturated carbon	-108.0
CCCP(=O)(O)O + ClCl (chlorine) -> O=P(O)(O)CCCCl + Cl (hydrogen chloride)	chlorination of a saturated carbon	-119.7
CCCP(=O)(O)O + C (methane) -> CCC (propane) + CP(=O)(O)O (methylphosphonic acid)	exchange of groups with methane	6.2
CN(C)CP(=O)(O)O + ClCl (chlorine) -> CN(C)C(Cl)P(=O)(O)O + Cl (hydrogen chloride)	chlorination of a saturated carbon	-129.6
CN(C)CP(=O)(O)O + ClCl (chlorine) -> CN(CCl)CP(=O)(O)O + Cl (hydrogen chloride)	chlorination of a saturated carbon	-138.4
COC(=O)CP(=O)(O)O + O (water) -> CO (methanol) + O=C(O)CP(=O)(O)O	hydrolysis of the C(=O)-O bond	24.1
COC(=O)CP(=O)(O)O + C (methane) -> CCP(=O)(O)O + COC=O (methyl formate)	exchange of groups with methane	40.9
COC(=O)CP(=O)(O)O + ClCl (chlorine) -> COC(=O)C(Cl)P(=O)(O)O + Cl (hydrogen chloride)	chlorination of a saturated carbon	-85.8
COC(=O)CP(=O)(O)O + ClCl (chlorine) -> O=C(CP(=O)(O)O)OCCl + Cl (hydrogen chloride)	chlorination of a saturated carbon	-111.7
COC(=O)CP(=O)(O)O + C (methane) -> COC(C)=O (methyl acetate) + CP(=O)(O)O (methylphosphonic acid)	exchange of groups with methane	5.8